A distorted molecule, calculated positions (Å), relaxed positions (Å), forces (kJ/mol/Å, ±0.9) and work on the way back, half of force times distance (kJ/mol). Atoms in the order of the SMILES, hydrogens last

**Nc1ccc(C2=CCC[C@H]2CC(=O)O)cc1**

| atom | x (Å) | y (Å) | z (Å) | x0 (Å) | y0 (Å) | z0 (Å) | Fx (kJ/mol/Å) | Fy (kJ/mol/Å) | Fz (kJ/mol/Å) | work (kJ/mol) |
| --- | --- | --- | --- | --- | --- | --- | --- | --- | --- | --- |
| N1 | 0.485 | -5.047 | -0.157 | 0.485 | -5.047 | -0.157 | 0.1 | 0.9 | 0.8 | 0.0 |
| C2 | 0.122 | -3.699 | -0.170 | 0.122 | -3.699 | -0.170 | -0.2 | -2.5 | -0.4 | 0.0 |
| C3 | -0.953 | -3.245 | 0.599 | -0.953 | -3.245 | 0.599 | -2.1 | 0.8 | 2.5 | 0.0 |
| C4 | -1.274 | -1.900 | 0.637 | -1.274 | -1.900 | 0.637 | -0.9 | -2.0 | 1.5 | 0.0 |
| C5 | -0.546 | -0.950 | -0.091 | -0.546 | -0.950 | -0.091 | -1.2 | 0.6 | 0.2 | 0.0 |
| C6 | -0.898 | 0.475 | -0.064 | -0.898 | 0.475 | -0.064 | -8.1 | 1.8 | -4.5 | 0.0 |
| C7 | -2.044 | 1.020 | 0.374 | -2.044 | 1.020 | 0.374 | 0.3 | -4.1 | -0.5 | 0.0 |
| C8 | -2.024 | 2.521 | 0.320 | -2.024 | 2.521 | 0.320 | -0.8 | -0.3 | -1.7 | 0.0 |
| C9 | -0.808 | 2.809 | -0.576 | -0.808 | 2.809 | -0.576 | -4.8 | 1.0 | -6.9 | 0.0 |
| C10 | 0.080 | 1.557 | -0.477 | 0.080 | 1.557 | -0.477 | -5.4 | 23.8 | 83.6 | 0.0 |
| C11 | 1.145 | 1.722 | 0.651 | 1.177 | 1.694 | 0.575 | 210.1 | -188.4 | -480.1 | 24.2 |
| C12 | 2.274 | 2.631 | 0.152 | 2.274 | 2.631 | 0.152 | -54.9 | 7.2 | 67.2 | 0.0 |
| O13 | 2.484 | 3.012 | -0.970 | 2.484 | 3.012 | -0.970 | -10.2 | -26.7 | 11.1 | 0.0 |
| O14 | 3.045 | 3.000 | 1.197 | 3.045 | 3.000 | 1.197 | 20.8 | 9.0 | -6.0 | 0.0 |
| C15 | 0.534 | -1.416 | -0.846 | 0.534 | -1.416 | -0.846 | 0.4 | -1.3 | -0.3 | 0.0 |
| C16 | 0.864 | -2.765 | -0.890 | 0.864 | -2.765 | -0.890 | 1.4 | 2.9 | -1.5 | 0.0 |
| H17 | -0.273 | -5.678 | 0.040 | -0.273 | -5.678 | 0.040 | -0.5 | -0.3 | 0.4 | 0.0 |
| H18 | 1.007 | -5.343 | -0.964 | 1.007 | -5.343 | -0.964 | 0.5 | -0.3 | -1.0 | 0.0 |
| H19 | -1.527 | -3.954 | 1.183 | -1.527 | -3.954 | 1.183 | 0.9 | 0.9 | -1.3 | 0.0 |
| H20 | -2.101 | -1.578 | 1.256 | -2.101 | -1.578 | 1.256 | 1.3 | -0.4 | -1.0 | 0.0 |
| H21 | -2.888 | 0.459 | 0.753 | -2.888 | 0.459 | 0.753 | 0.1 | 0.6 | 0.6 | 0.0 |
| H22 | -2.944 | 2.942 | -0.086 | -2.944 | 2.942 | -0.086 | -0.6 | 0.3 | 0.8 | 0.0 |
| H23 | -1.905 | 2.941 | 1.324 | -1.905 | 2.941 | 1.324 | 0.9 | 0.0 | 0.0 | 0.0 |
| H24 | -1.141 | 2.925 | -1.607 | -1.141 | 2.925 | -1.607 | -1.8 | 1.2 | -0.5 | 0.0 |
| H25 | -0.276 | 3.720 | -0.302 | -0.276 | 3.720 | -0.302 | -0.7 | -2.6 | -1.7 | 0.0 |
| H26 | 0.553 | 1.348 | -1.436 | 0.553 | 1.348 | -1.436 | 21.5 | 2.5 | 18.8 | 0.0 |
| H27 | 1.646 | 0.727 | 0.778 | 1.646 | 0.727 | 0.778 | -40.8 | 68.1 | 24.5 | 0.0 |
| H28 | 0.767 | 2.039 | 1.526 | 0.767 | 2.039 | 1.526 | -127.5 | 108.2 | 291.7 | 0.0 |
| H29 | 3.736 | 3.568 | 0.832 | 3.736 | 3.568 | 0.832 | 1.9 | -1.1 | 3.6 | 0.0 |
| H30 | 1.125 | -0.720 | -1.424 | 1.125 | -0.720 | -1.424 | 0.6 | -0.2 | 0.0 | 0.0 |
| H31 | 1.705 | -3.094 | -1.487 | 1.705 | -3.094 | -1.487 | -0.2 | 0.1 | 0.7 | 0.0 |

Sum of the work: 24.2 kJ/mol. Energy above the relaxed shape: 22.8 kJ/mol